Computed effects of one substituent (isolated molecules, 298.15 K, from a machine-learned potential, ±2 kJ/mol)

**Loss of hydrogen from the alcohol**

substituent,molecule,product,reaction enthalpy (kJ/mol)
H,CC(O)C(N)=O,CC(=O)C(N)=O + [H][H],66.5
ethyl,CCCC(O)C(N)=O,CCCC(=O)C(N)=O + [H][H],67.9
isopropenyl,C=C(C)CC(O)C(N)=O,C=C(C)CC(=O)C(N)=O + [H][H],73.7
methoxycarbonyl,COC(=O)CC(O)C(N)=O,COC(=O)CC(=O)C(N)=O + [H][H],89.2
nitro,NC(=O)C(O)C[N+](=O)[O-],NC(=O)C(=O)C[N+](=O)[O-] + [H][H],96.2

**Proton affinity**

substituent,molecule,product,proton affinity (kJ/mol)
carboxy,CC(=O)c1coc(C(=O)O)n1,CC(=O)c1coc(C(=O)O)[nH+]1,863.5
carbamoyl,CC(=O)c1coc(C(N)=O)n1,CC(=O)c1coc(C(N)=O)[nH+]1,874.8
hydroxy,CC(=O)c1coc(O)n1,CC(=O)c1coc(O)[nH+]1,884.0
methyl,CC(=O)c1coc(C)n1,CC(=O)c1coc(C)[nH+]1,901.5
tert-butyl,CC(=O)c1coc(C(C)(C)C)n1,CC(=O)c1coc(C(C)(C)C)[nH+]1,920.3

substituent,molecule,product,proton affinity (kJ/mol)
cyano,N#Cc1nc2ccc(Br)cc2[nH]1,N#Cc1[nH]c2cc(Br)ccc2[nH+]1,882.4
carbamoyl,NC(=O)c1nc2ccc(Br)cc2[nH]1,NC(=O)c1[nH]c2cc(Br)ccc2[nH+]1,900.4
carboxy,O=C(O)c1nc2ccc(Br)cc2[nH]1,O=C(O)c1[nH]c2cc(Br)ccc2[nH+]1,912.6
ethynyl,C#Cc1nc2ccc(Br)cc2[nH]1,C#Cc1[nH]c2cc(Br)ccc2[nH+]1,938.5
phenyl,Brc1ccc2nc(-c3ccccc3)[nH]c2c1,Brc1ccc2[nH+]c(-c3ccccc3)[nH]c2c1,962.8